# Reaction enthalpies from bond strengths, calculated (isolated molecules, 298.15 K, bond dissociation enthalpies in kJ/mol, from a machine-learned potential, ±2 kJ/mol)

CCOC(=O)C(N)OC + water, O → COC(N)C(=O)OCCO + hydrogen, [H][H]; broken C-H in CCOC(=O)C(N)OC 430.7, O-H in water, O 496.4; formed C-O in COC(N)C(=O)OCCO 402.1, H-H in hydrogen, [H][H] 435.4; ΔH 927.1 - 837.5 = 89.6 kJ/mol

CCOC(=O)C(N)OC(C)=O + water, O → CC(=O)OC(N)C(=O)O + ethanol, CCO; broken C-O in CCOC(=O)C(N)OC(C)=O 423.2, O-H in water, O 496.4; formed C-O in CC(=O)OC(N)C(=O)O 459.2, O-H in ethanol, CCO 438.5; ΔH 919.6 - 897.7 = 21.9 kJ/mol

CCOC(=O)C(N)S(C)(=O)=O + hydrogen, [H][H] → CCOC=O + CS(=O)(=O)CN; broken C-C in CCOC(=O)C(N)S(C)(=O)=O 339.5, H-H in hydrogen, [H][H] 435.4; formed C-H in CCOC=O 413.9, C-H in CS(=O)(=O)CN 376.3; ΔH 774.9 - 790.2 = -15.3 kJ/mol

CN(C)C(N)C(=O)OCC(=O)O + hydrogen sulfide, S → CN(C)C(N)C(=O)OCS + formic acid, O=CO; broken C-C in CN(C)C(N)C(=O)OCC(=O)O 379.7, S-H in hydrogen sulfide, S 380.5; formed C-S in CN(C)C(N)C(=O)OCS 309.9, C-H in formic acid, O=CO 411.6; ΔH 760.2 - 721.5 = 38.7 kJ/mol